## Calculated deprotonation enthalpies (isolated molecules, 298.15 K, machine-learned potential, ±2 kJ/mol)

### ethynylcyclobutane, C#CC1CCC1

ion formed: atom, deprotonation enthalpy (kJ/mol)
[C-]#CC1CCC1: C, 1590.1

### CC(=O)NC1CC(C(=O)O)OC1=O

CC(=O)NC1CC(C(=O)[O-])OC1=O: O, 1368.4
CC(=O)[N-]C1CC(C(=O)O)OC1=O: N, 1386.4
CC(=O)N[C-]1CC(C(=O)O)OC1=O: C, 1437.4
[CH2-]C(=O)NC1CC(C(=O)O)OC1=O: C, 1460.4
CC(=O)NC1C[C-](C(=O)O)OC1=O: C, 1485.6

### CNC1CC1C#N

CNC1C[C-]1C#N: C, 1561.5

### COc1ccc(C=NC(=O)CC(F)F)cc1

COc1ccc(C=NC(=O)[CH-]C(F)F)cc1: C, 1448.6

### C#Cc1cc(CN)cc(S(C)(=O)=O)n1

[C-]#Cc1cc(CN)cc(S(C)(=O)=O)n1: C, 1498.5
C#Cc1cc(CN)cc(S([CH2-])(=O)=O)n1: C, 1511.5
C#Cc1cc(C[NH-])cc(S(C)(=O)=O)n1: N, 1563.6

### OCCn1ccc(Br)c1

[O-]CCn1ccc(Br)c1: O, 1515.9